Computed conformers (isolated molecules, atoms numbered as in the SMILES, hydrogens last, from a machine-learned potential, ±0.1 kcal/mol)

C1C[C@@H]2CSCC[C@@H]2N1:

conformer  shape                                ΔE (kcal/mol)
1          C2 on C3 equatorial; N9 on C8 axial  0.00
2          differs in other angles              0.92
3          differs in other angles              2.00

O=C(O)[C@@H](NF)c1ccc(F)cc1:

conformer  shape                                                                    ΔE (kcal/mol)
1          O1-C2-O3-H14 -1°; O1-C2-C4-N5 -34°; C2-C4-N5-F6 -60°; C2-C4-C7-C8 -45°   0.00
2          O1-C2-O3-H14 -1°; O1-C2-C4-N5 142°; C2-C4-N5-F6 -52°; C2-C4-C7-C8 125°   1.77
3          O1-C2-O3-H14 -1°; O1-C2-C4-N5 -37°; C2-C4-N5-F6 172°; C2-C4-C7-C8 -52°   1.87
4          O1-C2-O3-H14 0°; O1-C2-C4-N5 15°; C2-C4-N5-F6 -156°; C2-C4-C7-C8 -82°    2.03
5          O1-C2-O3-H14 -1°; O1-C2-C4-N5 140°; C2-C4-N5-F6 -179°; C2-C4-C7-C8 122°  3.29

O=C(/N=C/c1ccnnc1)c1ccc(NC(F)(F)F)[nH]1:

conformer  shape                                                                                              ΔE (kcal/mol)
1          O1-C2-N3-C4 30°; N3-C4-C5-C6 1°; O1-C2-C11-C12 177°; C13-C14-N15-C16 90°; C14-N15-C16-F17 -58°     0.00
2          O1-C2-N3-C4 31°; N3-C4-C5-C6 -178°; O1-C2-C11-C12 178°; C13-C14-N15-C16 116°; C14-N15-C16-F17 65°  0.12
3          O1-C2-N3-C4 21°; N3-C4-C5-C6 179°; O1-C2-C11-C12 177°; C13-C14-N15-C16 -118°; C14-N15-C16-F17 55°  0.15
4          O1-C2-N3-C4 21°; N3-C4-C5-C6 3°; O1-C2-C11-C12 -5°; C13-C14-N15-C16 -110°; C14-N15-C16-F17 177°    1.05
5          O1-C2-N3-C4 8°; N3-C4-C5-C6 179°; O1-C2-C11-C12 -2°; C13-C14-N15-C16 -107°; C14-N15-C16-F17 57°    1.12

O=C(/N=C\c1ccnnc1)c1ccc(NC(F)(F)F)[nH]1:

conformer  shape                                                                                               ΔE (kcal/mol)
1          O1-C2-N3-C4 96°; N3-C4-C5-C6 -24°; O1-C2-C11-C12 -176°; C13-C14-N15-C16 108°; C14-N15-C16-F17 64°   0.00
2          O1-C2-N3-C4 94°; N3-C4-C5-C6 -24°; O1-C2-C11-C12 -179°; C13-C14-N15-C16 81°; C14-N15-C16-F17 180°   0.01
3          O1-C2-N3-C4 -94°; N3-C4-C5-C6 25°; O1-C2-C11-C12 180°; C13-C14-N15-C16 114°; C14-N15-C16-F17 -175°  0.14
4          O1-C2-N3-C4 -96°; N3-C4-C5-C6 25°; O1-C2-C11-C12 178°; C13-C14-N15-C16 83°; C14-N15-C16-F17 59°     0.15

CCCC(=O)C(=O)CCOC:

conformer  shape                                                                                      ΔE (kcal/mol)
1          C1-C2-C3-C4 180°; C2-C3-C4-O5 1°; C3-C4-C6-O7 -33°; C4-C6-C8-C9 -44°; C6-C8-C9-O10 -42°    0.00
2          C1-C2-C3-C4 65°; C2-C3-C4-O5 -107°; C3-C4-C6-O7 25°; C4-C6-C8-C9 104°; C6-C8-C9-O10 -58°   0.03
3          C1-C2-C3-C4 -70°; C2-C3-C4-O5 -9°; C3-C4-C6-O7 31°; C4-C6-C8-C9 85°; C6-C8-C9-O10 -54°     0.43
4          C1-C2-C3-C4 -180°; C2-C3-C4-O5 0°; C3-C4-C6-O7 0°; C4-C6-C8-C9 -180°; C6-C8-C9-O10 180°    0.48
5          C1-C2-C3-C4 180°; C2-C3-C4-O5 110°; C3-C4-C6-O7 -24°; C4-C6-C8-C9 -101°; C6-C8-C9-O10 57°  0.57

C=C/C=C(/C=O)C(=O)OC(C)=O:

conformer  shape                                                                                         ΔE (kcal/mol)
1          C1-C2-C3-C4 178°; C3-C4-C5-O6 179°; C3-C4-C7-O8 34°; C4-C7-O9-C10 39°; C7-O9-C10-C11 -162°    0.00
2          C1-C2-C3-C4 -179°; C3-C4-C5-O6 -3°; C3-C4-C7-O8 -169°; C4-C7-O9-C10 171°; C7-O9-C10-C11 -39°  2.15
3          C1-C2-C3-C4 179°; C3-C4-C5-O6 -170°; C3-C4-C7-O8 52°; C4-C7-O9-C10 -160°; C7-O9-C10-C11 49°   2.33
4          C1-C2-C3-C4 -179°; C3-C4-C5-O6 174°; C3-C4-C7-O8 -36°; C4-C7-O9-C10 133°; C7-O9-C10-C11 173°  2.69
5          C1-C2-C3-C4 178°; C3-C4-C5-O6 3°; C3-C4-C7-O8 144°; C4-C7-O9-C10 -65°; C7-O9-C10-C11 174°     2.71